## Electron affinities of radicals, computed (isolated molecules, 298.15 K, from a machine-learned potential, ±0.02 eV)

radical	anion	electron affinity (eV)
C[Si](C)(C)C([O])CC1CC1	C[Si](C)(C)C([O-])CC1CC1	1.675
C[Si](C)(C)C(O)[CH]C(N)=O	C[Si](C)(C)C(O)[CH-]C(N)=O	1.753
C[Si](C)(C)C([O])CCC(=O)O	C[Si](C)(C)C([O-])CCC(=O)O	1.893
C[Si](C)(C)C(O)C[CH]C#N	C[Si](C)(C)C(O)C[CH-]C#N	1.910
C[Si](C)(C)C([O])CCCl	C[Si](C)(C)C([O-])CCCl	1.977
C[Si](C)(C)C([O])CC(F)(F)F	C[Si](C)(C)C([O-])CC(F)(F)F	2.009
C[Si](C)(C)C([O])CC=O	C[Si](C)(C)C([O-])CC=O	2.046
C[Si](C)(C)C(O)[CH]C=O	C[Si](C)(C)C(O)[CH-]C=O	2.129
C[Si](C)(C)C(O)[CH]C(=O)O	C[Si](C)(C)C(O)[CH-]C(=O)O	2.149
C[Si](C)(C)C([O])CCC#N	C[Si](C)(C)C([O-])CCC#N	2.182
C[Si](C)(C)C(O)C[CH]C(=O)O	C[Si](C)(C)C(O)C[CH-]C(=O)O	2.247
C[Si](C)(C)C([O])CC(N)=O	C[Si](C)(C)C([O-])CC(N)=O	2.405
C[Si](C)(C)C(O)CC([NH])=O	C[Si](C)(C)C(O)CC([NH-])=O	3.381
C[Si](C)(C)C(O)CC([O])=O	C[Si](C)(C)C(O)CC(=O)[O-]	3.900
C[Si](C)(C)C(O)CCC([O])=O	C[Si](C)(C)C(O)CCC(=O)[O-]	3.923